## Conformers, calculated (gas phase, atoms numbered as in the SMILES, hydrogens last, machine-learned potential, ±0.004 eV)

### CO/C(COC(C)=O)=N/CB(O)O

conformer: shape, relative energy (eV)
1: C1-O2-C3-C4 179°; O2-C3-C4-O5 -27°; C3-C4-O5-C6 -61°; C4-O5-C6-C7 175°; C3-N9-C10-B11 -87°; hydrogen bond O12-H···O8 1.91 Å, 0.000
2: C1-O2-C3-C4 -179°; O2-C3-C4-O5 -10°; C3-C4-O5-C6 176°; C4-O5-C6-C7 179°; C3-N9-C10-B11 177°; hydrogen bond O13-H···N9 2.11 Å, 0.136
3: C1-O2-C3-C4 -180°; O2-C3-C4-O5 107°; C3-C4-O5-C6 167°; C4-O5-C6-C7 178°; C3-N9-C10-B11 -179°; hydrogen bond O12-H···N9 2.13 Å, 0.206
4: C1-O2-C3-C4 180°; O2-C3-C4-O5 -40°; C3-C4-O5-C6 -69°; C4-O5-C6-C7 176°; C3-N9-C10-B11 -76°, 0.353

### CO/C(COC(C)=O)=N\CB(O)O

1: C1-O2-C3-C4 -6°; O2-C3-C4-O5 175°; C3-C4-O5-C6 -68°; C4-O5-C6-C7 171°; C3-N9-C10-B11 -84°; hydrogen bond O12-H···O8 2.07 Å, 0.000
2: C1-O2-C3-C4 6°; O2-C3-C4-O5 -175°; C3-C4-O5-C6 77°; C4-O5-C6-C7 -172°; C3-N9-C10-B11 -168°; hydrogen bond O13-H···N9 2.09 Å, 0.079
3: C1-O2-C3-C4 -9°; O2-C3-C4-O5 175°; C3-C4-O5-C6 -69°; C4-O5-C6-C7 172°; C3-N9-C10-B11 -82°; hydrogen bond O13-H···O8 2.08 Å, 0.104
4: C1-O2-C3-C4 -35°; O2-C3-C4-O5 -47°; C3-C4-O5-C6 -66°; C4-O5-C6-C7 178°; C3-N9-C10-B11 91°; hydrogen bond O13-H···O8 2.09 Å, 0.138